**Reaction enthalpies from bond strengths (calculated, gas phase, 298.15 K, bond dissociation enthalpies in kJ/mol, ±2 kJ/mol)**

CCCOCBr + CCl → CCOCBr + CCCl
Broken: C-C in CCCOCBr 371, C-Cl in CCl 350
Formed: C-C in CCOCBr 375, C-Cl in CCCl 354
ΔH = 721 - 729 = -8 kJ/mol

CC(C)(C)CC(O)CN + C → CN + CC(O)CC(C)(C)C
Broken: N-C in CC(C)(C)CC(O)CN 373, C-H in C 438
Formed: N-C in CN 352, C-H in CC(O)CC(C)(C)C 426
ΔH = 811 - 778 = 33 kJ/mol